## Computed bonds broken and formed (gas phase, 298.15 K, bond dissociation enthalpies in kJ/mol, from a machine-learned potential, ±2 kJ/mol)

[N-]=[N+]=NC(=O)CCC(=O)O + CCl (chloromethane) → CCC(=O)N=[N+]=[N-] + O=C(O)CCl
Broken: C-C in [N-]=[N+]=NC(=O)CCC(=O)O 345.3, C-Cl in CCl (chloromethane) 349.7
Formed: C-C in CCC(=O)N=[N+]=[N-] 359.2, C-Cl in O=C(O)CCl 317.5
ΔH = 695.0 - 676.7 = 18.3 kJ/mol